## Calculated heats of reaction (isolated molecules, 298.15 K, ±0.7 kcal/mol)

reaction                                                                                                                       type                                                 heat of reaction (kcal/mol)  Gibbs energy of reaction (kcal/mol)
CC(C)CNCCc1ccccc1 + ClCl (chlorine) = CC(CCl)CNCCc1ccccc1 + Cl (hydrogen chloride)                                             chlorination of a saturated carbon                   -29.2                        -27.8
CC(C)CNCCc1ccccc1 + O[N+](=O)[O-] (nitric acid) = CC(C)CNCCc1ccc([N+](=O)[O-])cc1 + O (water)                                  nitration of the aromatic ring with nitric acid      -30.9                        -29.5
CC(C)CNCCc1ccccc1 + ClCl (chlorine) = CC(C)(Cl)CNCCc1ccccc1 + Cl (hydrogen chloride)                                           chlorination of a saturated carbon                   -33.6                        -32.5
CC(C)CNCCc1ccccc1 + ClCl (chlorine) = CC(C)CNCCc1ccccc1Cl + Cl (hydrogen chloride)                                             chlorination of the aromatic ring                    -29.8                        -29.0
CC(C)CNCCc1ccccc1 + C (methane) = CCc1ccccc1 (ethylbenzene) + CNCC(C)C                                                         exchange of groups with methane                      5.8                          2.6
CC(C)CNCCc1ccccc1 + C (methane) = CCC (propane) + CCNCCc1ccccc1                                                                exchange of groups with methane                      5.3                          2.9
CC(C)CNCCc1ccccc1 + O[N+](=O)[O-] (nitric acid) = CC(C)CNCCc1ccccc1[N+](=O)[O-] + O (water)                                    nitration of the aromatic ring with nitric acid      -27.9                        -26.2
CC(C)CNCCc1ccccc1 + ClCl (chlorine) = CC(C)CNCCc1cccc(Cl)c1 + Cl (hydrogen chloride)                                           chlorination of the aromatic ring                    -29.6                        -29.0
COC(=O)c1cc(SC)cc([N+](=O)[O-])n1 + O[N+](=O)[O-] (nitric acid) = COC(=O)c1cc(SC)c([N+](=O)[O-])c([N+](=O)[O-])n1 + O (water)  nitration of the aromatic ring with nitric acid      -16.9                        -15.0
COC(=O)c1cc(SC)cc([N+](=O)[O-])n1 + O (water) = CO (methanol) + CSc1cc(C(=O)O)nc([N+](=O)[O-])c1                               hydrolysis of the C(=O)-O bond                       2.3                          1.3
COC(=O)c1cc(SC)cc([N+](=O)[O-])n1 + O[N+](=O)[O-] (nitric acid) = COC(=O)c1nc([N+](=O)[O-])cc(SC)c1[N+](=O)[O-] + O (water)    nitration of the aromatic ring with nitric acid      -15.1                        -13.7
COC(=O)c1cc(SC)cc([N+](=O)[O-])n1 + ClCl (chlorine) = COC(=O)c1cc(SC)c(Cl)c([N+](=O)[O-])n1 + Cl (hydrogen chloride)           chlorination of the aromatic ring                    -19.7                        -19.7
COC(=O)c1cc(SC)cc([N+](=O)[O-])n1 + ClCl (chlorine) = COC(=O)c1nc([N+](=O)[O-])cc(SC)c1Cl + Cl (hydrogen chloride)             chlorination of the aromatic ring                    -19.5                        -19.3
COC(=O)c1cc(SC)cc([N+](=O)[O-])n1 + 3 [H][H] (hydrogen) = COC(=O)c1cc(SC)cc(N)n1 + 2 O (water)                                 reduction of the nitro group with hydrogen           -118.4                       -115.1
COC(=O)c1cc(SC)cc([N+](=O)[O-])n1 + OO (hydrogen peroxide) = COC(=O)c1cc(S(C)=O)cc([N+](=O)[O-])n1 + O (water)                 oxidation of the sulfur atom with hydrogen peroxide  -46.5                        -45.1
C#Cc1cc(O)cc(O)c1 + [H][H] (hydrogen) = C=Cc1cc(O)cc(O)c1                                                                      hydrogenation of the C#C bond to C=C                 -41.1                        -32.8
C#Cc1cc(O)cc(O)c1 + O[N+](=O)[O-] (nitric acid) = C#Cc1cc(O)cc(O)c1[N+](=O)[O-] + O (water)                                    nitration of the aromatic ring with nitric acid      -29.0                        -27.3
C#Cc1cc(O)cc(O)c1 + C (methane) = C#C (acetylene) + Cc1cc(O)cc(O)c1                                                            exchange of groups with methane                      7.6                          6.5
C#Cc1cc(O)cc(O)c1 + ClCl (chlorine) = C#Cc1cc(O)c(Cl)c(O)c1 + Cl (hydrogen chloride)                                           chlorination of the aromatic ring                    -30.4                        -29.6
C#Cc1cc(O)cc(O)c1 + O[N+](=O)[O-] (nitric acid) = C#Cc1cc(O)c([N+](=O)[O-])c(O)c1 + O (water)                                  nitration of the aromatic ring with nitric acid      -34.5                        -32.0
C#Cc1cc(O)cc(O)c1 + ClCl (chlorine) = C#Cc1cc(O)cc(O)c1Cl + Cl (hydrogen chloride)                                             chlorination of the aromatic ring                    -29.2                        -28.9
C=CC1CCC(C(C)=O)C1 + Br (hydrogen bromide) = CC(=O)C1CCC(CCBr)C1                                                               addition of hydrogen bromide to the C=C bond         -17.3                        -6.2
C=CC1CCC(C(C)=O)C1 + BrBr (bromine) = CC(=O)C1CCC(C(Br)CBr)C1                                                                  addition of bromine to the C=C bond                  -29.7                        -18.0
C=CC1CCC(C(C)=O)C1 + Cl (hydrogen chloride) = CC(=O)C1CCC(CCCl)C1                                                              addition of hydrogen chloride to the C=C bond        -15.1                        -4.1
C=CC1CCC(C(C)=O)C1 + O (water) = CC(=O)C1CCC(C(C)O)C1                                                                          addition of water to the C=C bond                    -12.2                        -0.9
C=CC1CCC(C(C)=O)C1 + Cl (hydrogen chloride) = CC(=O)C1CCC(C(C)Cl)C1                                                            addition of hydrogen chloride to the C=C bond        -18.2                        -6.9
C=CC1CCC(C(C)=O)C1 + C (methane) = C=CC1CCC(C=O)C1 + CC (ethane)                                                               exchange of groups with methane                      9.7                          8.7
C=CC1CCC(C(C)=O)C1 + CN (methylamine) = C=CC1CCC(C(C)=NC)C1 + O (water)                                                        imine formation with methylamine                     0.4                          1.4
C=CC1CCC(C(C)=O)C1 + ClCl (chlorine) = C=CC1CCC(C(C)=O)C1Cl + Cl (hydrogen chloride)                                           chlorination of a saturated carbon                   -30.8                        -30.2
C#CCSCSC + [H][H] (hydrogen) = C=CCSCSC                                                                                        hydrogenation of the C#C bond to C=C                 -40.7                        -31.9
C#CCSCSC + OO (hydrogen peroxide) = C#CCSCS(C)=O + O (water)                                                                   oxidation of the sulfur atom with hydrogen peroxide  -51.7                        -49.8
C#CCSCSC + C (methane) = C#C (acetylene) + CCSCSC                                                                              exchange of groups with methane                      5.9                          5.8
C#CCSCSC + OO (hydrogen peroxide) = C#CCS(=O)CSC + O (water)                                                                   oxidation of the sulfur atom with hydrogen peroxide  -51.8                        -50.2
C#CCSCSC + ClCl (chlorine) = C#CC(Cl)SCSC + Cl (hydrogen chloride)                                                             chlorination of a saturated carbon                   -23.5                        -23.1
C#CCSCSC + ClCl (chlorine) = C#CCSC(Cl)SC + Cl (hydrogen chloride)                                                             chlorination of a saturated carbon                   -26.4                        -25.8
C#CCSCSC + C (methane) = C#CC (propyne) + CSCSC                                                                                exchange of groups with methane                      1.5                          0.4
C=Cc1cccc(C(F)F)c1Br + C (methane) = C=C (ethylene) + Cc1cccc(C(F)F)c1Br                                                       exchange of groups with methane                      5.1                          4.1
C=Cc1cccc(C(F)F)c1Br + O (water) = OCCc1cccc(C(F)F)c1Br                                                                        addition of water to the C=C bond                    -8.5                         2.8
C=Cc1cccc(C(F)F)c1Br + [H][H] (hydrogen) = CCc1cccc(C(F)F)c1Br                                                                 hydrogenation of the C=C bond                        -29.7                        -21.0
C=Cc1cccc(C(F)F)c1Br + Br (hydrogen bromide) = CC(Br)c1cccc(C(F)F)c1Br                                                         addition of hydrogen bromide to the C=C bond         -16.1                        -4.9
C=Cc1cccc(C(F)F)c1Br + Cl (hydrogen chloride) = C=Cc1cccc(C(F)F)c1Cl + Br (hydrogen bromide)                                   exchange of bromine for chlorine                     0.8                          0.8
C=Cc1cccc(C(F)F)c1Br + Br (hydrogen bromide) = FC(F)c1cccc(CCBr)c1Br                                                           addition of hydrogen bromide to the C=C bond         -16.2                        -5.0
C=Cc1cccc(C(F)F)c1Br + O[N+](=O)[O-] (nitric acid) = C=Cc1c([N+](=O)[O-])ccc(C(F)F)c1Br + O (water)                            nitration of the aromatic ring with nitric acid      -23.1                        -21.9
C=Cc1cccc(C(F)F)c1Br + C (methane) = C=Cc1cccc(C)c1Br + FCF                                                                    exchange of groups with methane                      3.7                          1.8